# Computed bond dissociation enthalpies (isolated molecules, 298.15 K, some bonds left out, ±1.7 kJ/mol)

## OC1C=C1S

| bond | radicals formed | bond dissociation enthalpy (kJ/mol) |
| --- | --- | --- |
| C-H | OC1[C]=C1S + [H] | 443.3 |
| C-H | O[C]1C=C1S + [H] | 420.4 |
| C-O | [OH] + SC1=C[CH]1 | 412.2 |
| C-S | OC1[C]=C1 + [SH] | 348.0 |

## OCC1=CC1

| bond | radicals formed | bond dissociation enthalpy (kJ/mol) |
| --- | --- | --- |
| C-H | OCC1=[C]C1 + [H] | 456.8 |
| O-H | [O]CC1=CC1 + [H] | 443.3 |
| C-H | OCC1=C[CH]1 + [H] | 415.7 |
| C-C | [CH2]O + [C]1=CC1 | 406.9 |
| C-H | O[CH]C1=CC1 + [H] | 327.6 |
| C-O | [OH] + [CH2]C1=CC1 | 323.5 |

## OCC1C=C1

| bond | radicals formed | bond dissociation enthalpy (kJ/mol) |
| --- | --- | --- |
| C-H | OCC1[C]=C1 + [H] | 449.9 |
| O-H | [O]CC1C=C1 + [H] | 438.8 |
| C-H | OC[C]1C=C1 + [H] | 416.4 |
| C-H | O[CH]C1C=C1 + [H] | 382.1 |
| C-O | [OH] + [CH2]C1C=C1 | 375.9 |
| C-C | [CH2]O + [CH]1C=C1 | 365.4 |

## OCCC1=CC1

| bond | radicals formed | bond dissociation enthalpy (kJ/mol) |
| --- | --- | --- |
| C-H | OCCC1=[C]C1 + [H] | 452.5 |
| O-H | [O]CCC1=CC1 + [H] | 441.4 |
| C-C | [CH2]CO + [C]1=CC1 | 428.0 |
| C-H | OCCC1=C[CH]1 + [H] | 413.3 |
| C-H | O[CH]CC1=CC1 + [H] | 399.2 |
| C-O | [OH] + [CH2]CC1=CC1 | 397.6 |
| C-H | OC[CH]C1=CC1 + [H] | 355.6 |
| C-C | [CH2]O + [CH2]C1=CC1 | 299.7 |